# Reaction enthalpies from bond strengths, calculated (gas phase, 298.15 K, bond dissociation enthalpies in kJ/mol, from a machine-learned potential, ±2 kJ/mol)

CCCOC(=O)C(C)N + O → CCCOC(=O)O + CCN; broken C-C in CCCOC(=O)C(C)N 360.2, O-H in O 496.4; formed C-O in CCCOC(=O)O 467.0, C-H in CCN 383.8; ΔH 856.6 - 850.8 = 5.8 kJ/mol

C=CC1CCO1 + [H][H] → C=C + C1COC1; broken C-C in C=CC1CCO1 411.8, H-H in [H][H] 435.4; formed C-H in C=C 462.1, C-H in C1COC1 397.3; ΔH 847.2 - 859.4 = -12.2 kJ/mol

CC=COOC + O → COOC=CO + C; broken C-C in CC=COOC 431.6, O-H in O 496.4; formed C-O in COOC=CO 462.5, C-H in C 438.0; ΔH 928.0 - 900.5 = 27.5 kJ/mol

NC(=O)N1CC(CO)CC1=O + S → NS + O=CN1CC(CO)CC1=O; broken N-C in NC(=O)N1CC(CO)CC1=O 440.4, S-H in S 380.5; formed N-S in NS 278.6, C-H in O=CN1CC(CO)CC1=O 405.9; ΔH 820.9 - 684.5 = 136.4 kJ/mol